Bonds broken and formed (calculated, gas phase, 298.15 K, bond dissociation enthalpies in kJ/mol, machine-learned potential, ±1.9 kJ/mol)

CSCC#CCCl + hydrogen ([H][H]) -> CC#CCCl + methanethiol (CS)
Broken: C-S in CSCC#CCCl 255, H-H in hydrogen ([H][H]) 435
Formed: C-H in CC#CCCl 382, S-H in methanethiol (CS) 360
ΔH = 690 - 742 = -52 kJ/mol

CSCC#C[SiH3] + chloromethane (CCl) -> methane (C) + CSC(Cl)C#C[SiH3]
Broken: H-C in CSCC#C[SiH3] 346, C-Cl in chloromethane (CCl) 350
Formed: H-C in methane (C) 438, C-Cl in CSC(Cl)C#C[SiH3] 265
ΔH = 696 - 703 = -7 kJ/mol